# Conformers (computed, isolated molecules, atoms numbered as in the SMILES, hydrogens last, ±0.004 eV)

## N#CC/C=C/C=N/c1ccc(N)cc1

conformer: shape, ΔE (eV)
1: C2-C3-C4-C5 -125°; C4-C5-C6-N7 180°; C6-N7-C8-C9 -35°; C10-C11-N12-H22 -26°, 0.000
2: C2-C3-C4-C5 0°; C4-C5-C6-N7 -180°; C6-N7-C8-C9 -93°; C10-C11-N12-H22 -27°, 0.088
3: C2-C3-C4-C5 -122°; C4-C5-C6-N7 12°; C6-N7-C8-C9 -146°; C10-C11-N12-H22 -27°, 0.109
4: C2-C3-C4-C5 0°; C4-C5-C6-N7 0°; C6-N7-C8-C9 -91°; C10-C11-N12-H22 -27°, 0.159

## N#CC/C=C\C=N/c1ccc(N)cc1

1: C2-C3-C4-C5 -127°; C4-C5-C6-N7 172°; C6-N7-C8-C9 131°; C10-C11-N12-H22 27°, 0.000
2: C2-C3-C4-C5 127°; C4-C5-C6-N7 171°; C6-N7-C8-C9 -53°; C10-C11-N12-H22 27°, 0.005
3: C2-C3-C4-C5 -143°; C4-C5-C6-N7 -52°; C6-N7-C8-C9 -48°; C10-C11-N12-H22 -156°, 0.035

## N#CC/C=C\C=N\c1ccc(N)cc1

1: C2-C3-C4-C5 -125°; C4-C5-C6-N7 -179°; C6-N7-C8-C9 36°; C10-C11-N12-H22 155°, 0.000
2: C2-C3-C4-C5 -129°; C4-C5-C6-N7 -178°; C6-N7-C8-C9 -146°; C10-C11-N12-H22 -157°, 0.001
3: C2-C3-C4-C5 -177°; C4-C5-C6-N7 -2°; C6-N7-C8-C9 34°; C10-C11-N12-H22 -28°, 0.006
4: C2-C3-C4-C5 -80°; C4-C5-C6-N7 5°; C6-N7-C8-C9 -147°; C10-C11-N12-H22 26°, 0.027

## COC(=O)[C@H]1CCCC[C@H]1C(C)=O

1: C1-O2-C3-O4 1°; O2-C3-C5-C6 45°; C9-C10-C11-C12 -93°; C3 on C5 equatorial; C11 on C10 axial, 0.000
2: C1-O2-C3-O4 -3°; O2-C3-C5-C6 -159°; C9-C10-C11-C12 -75°; C3 on C5 equatorial; C11 on C10 axial, 0.033
3: C1-O2-C3-O4 -1°; O2-C3-C5-C6 177°; C9-C10-C11-C12 176°; C3 on C5 equatorial; C11 on C10 axial, 0.070

## COC(=O)[C@H]1CCCC[C@@H]1C(C)=O

1: C1-O2-C3-O4 -1°; O2-C3-C5-C6 67°; C9-C10-C11-C12 95°; C3 on C5 equatorial; C11 on C10 equatorial, 0.000
2: C1-O2-C3-O4 2°; O2-C3-C5-C6 -111°; C9-C10-C11-C12 89°; C3 on C5 equatorial; C11 on C10 equatorial, 0.069
3: C1-O2-C3-O4 -5°; O2-C3-C5-C6 153°; C9-C10-C11-C12 -51°; C3 on C5 equatorial; C11 on C10 equatorial, 0.124
4: C1-O2-C3-O4 4°; O2-C3-C5-C6 -54°; C9-C10-C11-C12 -54°; C3 on C5 equatorial; C11 on C10 equatorial, 0.153

## N#Cc1ccc2c(ccn2C(F)F)c1

1: C9-N10-C11-F12 -122°, 0.000
2: C9-N10-C11-F12 -73°, 0.017